Conformers, calculated (isolated molecules, atoms numbered as in the SMILES, hydrogens last, machine-learned potential, ±0.4 kJ/mol)

**c1cc(O[C@@]23CC[C@@H]4NCCCC[C@@H]4[C@H]2CCSC3)cnn1**

| conformer | shape | energy above the lowest (kJ/mol) |
| --- | --- | --- |
| 1 | C2-C3-O4-C5 9°; C3-O4-C5-C6 58° | 0.00 |
| 2 | C2-C3-O4-C5 82°; C3-O4-C5-C6 69° | 0.53 |
| 3 | C2-C3-O4-C5 81°; C3-O4-C5-C6 68° | 2.95 |
| 4 | C2-C3-O4-C5 -105°; C3-O4-C5-C6 66° | 3.00 |

**c1cc(O[C@@]23CC[C@H]4NCCCC[C@@H]4[C@H]2CCSC3)cnn1**

| conformer | shape | energy above the lowest (kJ/mol) |
| --- | --- | --- |
| 1 | C2-C3-O4-C5 -10°; C3-O4-C5-C6 69°; O4 on C5 axial; C19 on C5 equatorial; N9 on C8 equatorial; C13 on C14 equatorial; C16 on C15 equatorial; O4 on C5 axial; C6 on C5 equatorial; C14 on C15 equatorial | 0.00 |
| 2 | C2-C3-O4-C5 -7°; C3-O4-C5-C6 67°; O4 on C5 axial; C19 on C5 equatorial; N9 on C8 equatorial; C13 on C14 equatorial; C16 on C15 equatorial; O4 on C5 axial; C6 on C5 equatorial; C14 on C15 equatorial | 0.07 |
| 3 | C2-C3-O4-C5 109°; C3-O4-C5-C6 70°; O4 on C5 axial; C19 on C5 equatorial; N9 on C8 equatorial; C13 on C14 equatorial; C16 on C15 equatorial; O4 on C5 axial; C6 on C5 equatorial; C14 on C15 equatorial | 0.57 |
| 4 | C2-C3-O4-C5 65°; C3-O4-C5-C6 54°; O4 on C5 axial; C19 on C5 equatorial; N9 on C8 equatorial; C13 on C14 equatorial; C16 on C15 equatorial; O4 on C5 axial; C6 on C5 equatorial; C14 on C15 equatorial | 3.21 |
| 5 | C2-C3-O4-C5 -6°; C3-O4-C5-C6 67°; O4 on C5 axial; C19 on C5 equatorial; N9 on C8 equatorial; C13 on C14 equatorial; C16 on C15 equatorial; O4 on C5 axial; C6 on C5 equatorial; C14 on C15 equatorial | 8.03 |

**c1cc(O[C@@]23CCC[C@@H]2C[C@@H]2CCCC[C@H]2O3)nnn1**

| conformer | shape | energy above the lowest (kJ/mol) |
| --- | --- | --- |
| 1 | C2-C3-O4-C5 -169°; C3-O4-C5-C6 177°; O4 on C5 equatorial; C6 on C5 axial; C8 on C9 equatorial; C12 on C11 equatorial; C15 on C16 equatorial; C10 on C11 equatorial; O17 on C16 equatorial | 0.00 |
| 2 | C2-C3-O4-C5 169°; C3-O4-C5-C6 70°; O4 on C5 equatorial; C6 on C5 axial; C8 on C9 equatorial; C12 on C11 equatorial; C15 on C16 equatorial; C10 on C11 equatorial; O17 on C16 equatorial | 3.67 |
| 3 | C2-C3-O4-C5 19°; C3-O4-C5-C6 63°; O4 on C5 equatorial; C6 on C5 axial; C8 on C9 equatorial; C12 on C11 equatorial; C15 on C16 equatorial; C10 on C11 equatorial; O17 on C16 equatorial | 4.54 |

**c1cc(O[C@@]23CCC[C@@H]2C[C@H]2CCCC[C@@H]2O3)nnn1**

| conformer | shape | energy above the lowest (kJ/mol) |
| --- | --- | --- |
| 1 | C2-C3-O4-C5 171°; C3-O4-C5-C6 63°; O4 on C5 axial; C6 on C5 equatorial; C8 on C9 axial; C12 on C11 equatorial; C15 on C16 equatorial; C10 on C11 equatorial; O17 on C16 equatorial | 0.00 |
| 2 | C2-C3-O4-C5 -180°; C3-O4-C5-C6 -57°; O4 on C5 axial; C6 on C5 equatorial; C8 on C9 axial; C12 on C11 equatorial; C15 on C16 equatorial; C10 on C11 equatorial; O17 on C16 equatorial | 1.03 |
| 3 | C2-C3-O4-C5 165°; C3-O4-C5-C6 68°; O4 on C5 axial; C6 on C5 equatorial; C8 on C9 axial; C12 on C11 equatorial; C15 on C16 equatorial; C10 on C11 equatorial; O17 on C16 equatorial | 1.50 |
| 4 | C2-C3-O4-C5 170°; C3-O4-C5-C6 64°; O4 on C5 axial; C6 on C5 equatorial; C8 on C9 axial; C12 on C11 equatorial; C15 on C16 equatorial; C10 on C11 equatorial; O17 on C16 equatorial | 1.59 |

**c1cc(O[C@@]23CCC[C@@H]2C[C@H]2CCCC[C@H]2O3)nnn1**

| conformer | shape | energy above the lowest (kJ/mol) |
| --- | --- | --- |
| 1 | C2-C3-O4-C5 167°; C3-O4-C5-C6 66°; O4 on C5 axial; C6 on C5 equatorial; C8 on C9 axial; C12 on C11 equatorial; C15 on C16 axial; C10 on C11 axial; O17 on C16 equatorial | 0.00 |
| 2 | C2-C3-O4-C5 -50°; C3-O4-C5-C6 -166°; O4 on C5 equatorial; C6 on C5 axial; C8 on C9 equatorial; C12 on C11 axial; C15 on C16 equatorial; C10 on C11 equatorial; O17 on C16 axial | 8.41 |
| 3 | C2-C3-O4-C5 170°; C3-O4-C5-C6 64° | 21.47 |
| 4 | C2-C3-O4-C5 -168°; C3-O4-C5-C6 179° | 23.69 |
| 5 | C2-C3-O4-C5 167°; C3-O4-C5-C6 69° | 26.29 |

**c1cc(O[C@@]23CCC[C@H]2C[C@@H]2CCCC[C@H]2O3)nnn1**

| conformer | shape | energy above the lowest (kJ/mol) |
| --- | --- | --- |
| 1 | C2-C3-O4-C5 5°; C3-O4-C5-C6 71° | 0.00 |
| 2 | C2-C3-O4-C5 169°; C3-O4-C5-C6 74° | 2.87 |